Calculated bond lengths and angles (isolated molecules, atoms numbered as in the SMILES, hydrogens last)

CC[C@@]1(/N=N/[C@H]2CC[C@]3(S)[C@@H]2[C@H](F)[C@@H]3C#N)C[C@H]2NNC[C@H]21:

bond: length (Å)
- C1-C2: 1.524
- C2-C3: 1.516
- C3-N4: 1.476
- N4=N5: 1.238
- N5-C6: 1.462
- C6-C7: 1.573
- C7-C8: 1.570
- C8-C9: 1.520
- C9-S10: 1.831
- C9-C11: 1.520
- C11-C12: 1.529
- C12-F13: 1.363
- C12-C14: 1.579
- C14-C15: 1.455
- C15#N16: 1.157
- C3-C17: 1.545
- C17-C18: 1.545
- C18-N19: 1.473
- N19-N20: 1.437
- N20-C21: 1.469
- C21-C22: 1.529
- C22-C3: 1.562
- C11-C6: 1.513
- C22-C18: 1.549
- C14-C9: 1.571
- C1-H23: 1.091
- C1-H24: 1.089
- C1-H25: 1.089
- C2-H26: 1.092
- C2-H27: 1.090
- C6-H28: 1.091
- C7-H29: 1.089
- C7-H30: 1.087
- C8-H31: 1.087
- C8-H32: 1.091
- S10-H33: 1.338
- C11-H34: 1.097
- C12-H35: 1.086
- C14-H36: 1.086
- C17-H37: 1.091
- C17-H38: 1.086
- C18-H39: 1.087
- N19-H40: 1.012
- N20-H41: 1.013
- C21-H42: 1.090
- C21-H43: 1.088
- C22-H44: 1.089

angle: value (degrees)
- C1-C2-C3: 111.8
- C2-C3-N4: 106.7
- C2-C3-C17: 118.3
- C2-C3-C22: 119.9
- N4-C3-C17: 115.8
- N4-C3-C22: 106.0
- C17-C3-C22: 89.3
- C3-N4-N5: 115.1
- N4-N5-C6: 112.6
- N5-C6-C7: 110.4
- N5-C6-C11: 110.9
- C7-C6-C11: 98.9
- C6-C7-C8: 109.0
- C7-C8-C9: 100.5

CC[C@@]1(NC(=O)C2CCC2)CO[C@H](NC(C)=O)C[C@@H](OC)C1:

bond: length (Å)
- C1-C2: 1.524
- C2-C3: 1.533
- C3-N4: 1.467
- N4-C5: 1.358
- C5=O6: 1.224
- C5-C7: 1.507
- C7-C8: 1.547
- C8-C9: 1.543
- C9-C10: 1.543
- C3-C11: 1.534
- C11-O12: 1.414
- O12-C13: 1.417
- C13-N14: 1.438
- N14-C15: 1.373
- C15-C16: 1.507
- C15=O17: 1.216
- C13-C18: 1.524
- C18-C19: 1.522
- C19-O20: 1.419
- O20-C21: 1.409
- C19-C22: 1.531
- C22-C3: 1.538
- C10-C7: 1.549
- C1-H23: 1.088
- C1-H24: 1.091
- C1-H25: 1.089
- C2-H26: 1.095
- C2-H27: 1.088
- N4-H28: 1.005
- C7-H29: 1.091
- C8-H30: 1.087
- C8-H31: 1.088
- C9-H32: 1.089
- C9-H33: 1.087
- C10-H34: 1.087
- C10-H35: 1.088
- C11-H36: 1.090
- C11-H37: 1.089
- C13-H38: 1.086
- N14-H39: 1.008
- C16-H40: 1.089
- C16-H41: 1.084
- C16-H42: 1.090
- C18-H43: 1.090
- C18-H44: 1.093
- C19-H45: 1.099
- C21-H46: 1.093
- C21-H47: 1.094
- C21-H48: 1.086
- C22-H49: 1.093
- C22-H50: 1.090

angle: value (degrees)
- C1-C2-C3: 115.6
- C2-C3-N4: 107.3
- C2-C3-C11: 110.3
- C2-C3-C22: 109.9
- N4-C3-C11: 108.3
- N4-C3-C22: 108.1
- C11-C3-C22: 112.8
- C3-N4-C5: 125.4
- N4-C5-O6: 123.1
- N4-C5-C7: 115.6
- O6-C5-C7: 121.3
- C5-C7-C8: 116.6
- C5-C7-C10: 116.2
- C8-C7-C10: 87.6

CC[C@@]1(NC(=O)C2CCC2)CO[C@H](NC(C)=O)C[C@H](OC)C1:

bond: length (Å)
- C1-C2: 1.522
- C2-C3: 1.538
- C3-N4: 1.459
- N4-C5: 1.351
- C5=O6: 1.225
- C5-C7: 1.509
- C7-C8: 1.542
- C8-C9: 1.546
- C9-C10: 1.546
- C3-C11: 1.533
- C11-O12: 1.414
- O12-C13: 1.426
- C13-N14: 1.428
- N14-C15: 1.365
- C15-C16: 1.509
- C15=O17: 1.216
- C13-C18: 1.528
- C18-C19: 1.524
- C19-O20: 1.425
- O20-C21: 1.415
- C19-C22: 1.529
- C22-C3: 1.534
- C10-C7: 1.550
- C1-H23: 1.090
- C1-H24: 1.088
- C1-H25: 1.089
- C2-H26: 1.094
- C2-H27: 1.089
- N4-H28: 1.008
- C7-H29: 1.092
- C8-H30: 1.086
- C8-H31: 1.089
- C9-H32: 1.087
- C9-H33: 1.088
- C10-H34: 1.091
- C10-H35: 1.088
- C11-H36: 1.092
- C11-H37: 1.089
- C13-H38: 1.091
- N14-H39: 1.006
- C16-H40: 1.089
- C16-H41: 1.086
- C16-H42: 1.088
- C18-H43: 1.090
- C18-H44: 1.090
- C19-H45: 1.098
- C21-H46: 1.094
- C21-H47: 1.092
- C21-H48: 1.087
- C22-H49: 1.090
- C22-H50: 1.095

angle: value (degrees)
- C1-C2-C3: 115.4
- C2-C3-N4: 111.9
- C2-C3-C11: 108.7
- C2-C3-C22: 107.9
- N4-C3-C11: 105.1
- N4-C3-C22: 111.5
- C11-C3-C22: 111.8
- C3-N4-C5: 124.8
- N4-C5-O6: 123.7
- N4-C5-C7: 114.4
- O6-C5-C7: 121.8
- C5-C7-C8: 117.5
- C5-C7-C10: 120.2
- C8-C7-C10: 88.8

CC[C@@]1(NC(=O)CSC)C[C@@H]1C(F)(F)F:

bond: length (Å)
- C1-C2: 1.522
- C2-C3: 1.511
- C3-N4: 1.431
- N4-C5: 1.356
- C5=O6: 1.218
- C5-C7: 1.523
- C7-S8: 1.799
- S8-C9: 1.802
- C3-C10: 1.495
- C10-C11: 1.506
- C11-C12: 1.492
- C12-F13: 1.346
- C12-F14: 1.338
- C12-F15: 1.338
- C11-C3: 1.506
- C1-H16: 1.090
- C1-H17: 1.088
- C1-H18: 1.091
- C2-H19: 1.091
- C2-H20: 1.092
- N4-H21: 1.009
- C7-H22: 1.088
- C7-H23: 1.091
- C9-H24: 1.087
- C9-H25: 1.088
- C9-H26: 1.087
- C10-H27: 1.078
- C10-H28: 1.079
- C11-H29: 1.080

angle: value (degrees)
- C1-C2-C3: 112.6
- C2-C3-N4: 115.2
- C2-C3-C10: 119.1
- C2-C3-C11: 117.3
- N4-C3-C10: 116.9
- N4-C3-C11: 117.1
- C10-C3-C11: 60.2
- C3-N4-C5: 121.0
- N4-C5-O6: 123.6
- N4-C5-C7: 116.1
- O6-C5-C7: 120.3
- C5-C7-S8: 117.5
- C7-S8-C9: 99.1
- C3-C10-C11: 60.3